## Computed dissociation curves of O=CC(F)F and F (hydrogen fluoride), O···H (gas phase, molecules kept rigid in the shapes that they have in contact, zero with the same shapes far apart, from a machine-learned potential, ±0.1 kcal/mol)

distance (Å)	energy (kcal/mol)
1.36	-0.5
1.56	-6.2
1.76	-7.4
1.96	-6.8
2.16	-5.7
2.46	-4.0
2.76	-2.7
3.26	-1.3
3.76	-0.7
4.76	-0.2
5.76	0.0
7.76	0.0